Tautomers (calculated, gas phase, 298.15 K, ±0.5 kcal/mol)

| tautomer A | tautomer B | ΔH (A to B) (kcal/mol) | ΔG (A to B) (kcal/mol) |
| --- | --- | --- | --- |
| C=CC(N=C(C)O)OC#N | C=CC(NC(C)=O)OC#N | -12.4 | -12.6 |
| C=CC(NC(=C)O)OC#N | C=CC(NC(C)=O)OC#N | -23.4 | -24.3 |
| CC(C)(CCCO)c1ccc(=N)[nH]c1 | CC(C)(CCCO)c1ccc(N)nc1 | -13.7 | -13.5 |